# Proton affinities of NCC(=O)OCC=O, calculated (isolated molecules, 298.15 K, from a machine-learned potential, ±0.5 kcal/mol)

ion formed: atom; proton affinity (kcal/mol)
[NH3+]CC(=O)OCC=O: N; 216.6
NCC(=[OH+])OCC=O: O; 207.5